Bond dissociation enthalpies of COc1ccc(C(O)C=CC(=O)C=O)cc1 (computed, gas phase, 298.15 K, machine-learned potential, ±3 kJ/mol):

bond: radicals formed; bond dissociation enthalpy (kJ/mol)
C-H: COc1[c]cc(C(O)C=CC(=O)C=O)cc1 + hydrogen atom ([H]); 471.9
C-H: COc1c[c]c(C(O)C=CC(=O)C=O)cc1 + hydrogen atom ([H]); 471.1
C-H: COc1ccc(C(O)[C]=CC(=O)C=O)cc1 + hydrogen atom ([H]); 454.8
C-H: COc1ccc(C(O)C=[C]C(=O)C=O)cc1 + hydrogen atom ([H]); 454.4
O-H: COc1ccc(C([O])C=CC(=O)C=O)cc1 + hydrogen atom ([H]); 447.4
C-O: methoxy radical (C[O]) + O=CC(=O)C=CC(O)c1cc[c]cc1; 428.2
C-H: [CH2]Oc1ccc(C(O)C=CC(=O)C=O)cc1 + hydrogen atom ([H]); 409.3
C-C: [CH]=CC(O)c1ccc(OC)cc1 + O=[C]C=O; 406.0
C-C: COc1ccc([CH]O)cc1 + [CH]=CC(=O)C=O; 367.4
C-H: COc1ccc(C(O)C=CC(=O)[C]=O)cc1 + hydrogen atom ([H]); 367.0
C-C: COc1ccc(C(O)C=C[C]=O)cc1 + formyl radical ([CH]=O); 302.0
C-C: COc1cc[c]cc1 + O=CC(=O)C=C[CH]O; 296.6
C-O: COc1ccc([CH]C=CC(=O)C=O)cc1 + hydroxyl radical ([OH]); 292.2
C-O: methyl radical ([CH3]) + [O]c1ccc(C(O)C=CC(=O)C=O)cc1; 274.9
C-H: COc1ccc([C](O)C=CC(=O)C=O)cc1 + hydrogen atom ([H]); 250.5